Distorted molecules: computed positions (Å) and forces (eV/Å, ±0.009); atoms in the order of the SMILES, hydrogens last

## CS(=O)(=O)C(=O)CCC(=O)[SiH3]

Energy above the relaxed shape: 11.357 eV

21
positions, forces
C 3.287 -0.828 -0.272 -3.233 -0.099 -0.434
S 1.158 -0.509 -0.914 16.328 13.883 0.066
O 1.288 -0.200 -2.210 -1.111 0.945 -8.972
O 0.566 -1.426 -0.294 -11.121 -14.823 8.966
C 1.023 1.196 -0.178 3.540 -0.237 4.857
O 1.931 1.540 0.677 -3.736 -1.332 -4.034
C -0.243 1.915 -0.428 -0.247 -4.012 5.233
C -1.421 0.724 -0.307 7.397 1.854 -2.411
C -1.348 0.264 1.140 -17.354 -7.824 -24.335
O -0.866 0.383 2.023 14.210 4.877 22.677
Si -3.022 -1.371 1.050 11.726 -4.515 -6.346
H 3.908 0.019 -0.641 -0.567 -0.868 0.529
H 3.039 -0.911 0.815 0.900 0.234 -0.991
H 3.420 -1.820 -0.762 0.205 0.891 0.394
H -0.051 2.262 -1.327 -0.346 2.881 -4.264
H -0.277 2.415 0.531 -0.454 1.695 -0.696
H -2.171 1.298 -0.573 -4.698 2.334 -0.020
H -1.222 0.287 -1.397 -0.482 -1.034 2.962
H -3.127 -1.817 -0.472 -0.416 0.551 1.539
H -2.097 -2.526 1.721 -1.468 1.183 -0.550
H -3.920 -0.958 1.681 -9.072 3.416 5.827

## O=C/C=C/P(=O)(O)O

Energy above the relaxed shape: 1.386 eV

13
positions, forces
O 0.951 1.342 -3.322 -0.546 0.152 0.460
C 1.100 0.625 -2.360 3.056 -1.398 -1.751
C 0.369 0.499 -1.186 -7.942 8.481 -3.242
C 0.426 -0.182 -0.156 2.158 -4.658 4.730
P -0.662 -0.189 1.251 -0.294 0.176 0.060
O -1.758 0.771 1.202 0.066 -0.044 -0.016
O 0.388 -0.045 2.422 0.035 -0.034 -0.144
O -1.138 -1.700 1.398 0.121 0.082 -0.059
H 1.937 -0.093 -2.304 0.517 -0.055 -0.602
H -0.633 1.328 -1.197 2.750 -2.221 -0.061
H 1.269 -0.865 -0.166 0.106 -0.498 0.668
H -0.019 0.161 3.269 -0.012 0.008 -0.021
H -2.063 -1.789 1.152 -0.014 0.009 -0.023

## COc1ccc(CC(=O)C(=O)CCl)cc1

Energy above the relaxed shape: 0.445 eV

26
positions, forces
C 4.072 0.127 1.319 -1.090 2.015 0.240
O 3.439 0.135 0.063 1.634 0.398 -0.672
C 2.188 -0.265 -0.038 -1.611 -0.586 -0.108
C 1.574 -0.199 -1.316 0.876 0.087 1.385
C 0.279 -0.605 -1.448 -0.563 0.270 -2.089
C -0.495 -1.073 -0.387 0.145 0.115 -1.904
C -1.897 -1.496 -0.606 -1.214 0.806 1.422
C -2.779 -0.372 -0.088 0.297 1.448 -0.011
O -3.435 -0.339 0.925 -0.045 -0.649 0.074
C -2.742 0.956 -0.895 0.387 -0.246 -1.146
O -2.605 0.917 -2.110 -0.184 0.153 1.074
C -2.915 2.269 -0.137 1.262 -1.541 0.729
Cl -1.403 2.483 0.895 -0.880 -0.134 -0.588
C 0.097 -1.116 0.809 1.392 -0.270 2.780
C 1.447 -0.748 1.027 -0.945 0.160 -0.740
H 3.525 0.836 1.986 0.364 -0.648 -0.177
H 4.128 -0.831 1.748 -0.055 -1.324 0.528
H 5.053 0.526 1.181 0.558 0.114 -0.259
H 2.172 0.200 -2.106 0.022 0.045 -0.531
H -0.150 -0.540 -2.470 0.118 -0.099 0.865
H -2.123 -1.589 -1.642 -0.090 -0.572 -0.741
H -2.166 -2.325 0.037 0.029 -0.526 -0.403
H -3.747 2.195 0.532 -0.348 0.193 0.335
H -2.948 3.064 -0.825 -0.126 0.940 -0.645
H -0.454 -1.473 1.671 -0.056 0.012 0.014
H 1.862 -0.774 2.005 0.120 -0.160 0.568

## CC#C/C(O)=C/C(=O)COC(F)(F)F

Energy above the relaxed shape: 3.153 eV

21
positions, forces
C -2.726 -3.923 -0.304 -1.267 -3.754 -2.973
C -1.976 -2.891 0.208 5.514 5.560 3.530
C -1.176 -2.032 0.706 -2.025 -1.953 -1.639
C -0.246 -0.964 1.224 -3.070 -2.393 -1.277
O -0.047 -1.103 2.516 -0.716 -1.528 -0.734
C 0.172 0.049 0.410 1.616 -2.015 6.506
C 0.963 1.018 1.025 -0.107 2.733 -4.976
O 1.299 1.104 2.140 1.294 -0.964 6.230
C 1.554 2.197 0.258 -8.178 -0.431 -2.441
O 0.927 2.081 -1.152 1.494 -2.736 1.501
C 1.476 2.926 -1.974 1.527 -3.386 -2.612
F 0.837 2.866 -3.165 1.152 -0.314 0.535
F 2.914 2.806 -2.171 -2.737 -0.483 -0.030
F 1.327 4.031 -1.487 -0.109 7.293 1.448
H -2.728 -3.830 -1.458 -0.698 0.105 1.686
H -2.241 -4.973 -0.238 -0.591 1.688 0.543
H -3.738 -3.970 0.152 0.555 -0.044 -0.655
H 0.568 -0.426 2.670 1.848 2.160 1.517
H -0.237 0.073 -0.443 -2.263 0.481 -6.441
H 2.498 1.981 0.241 5.648 -0.013 -0.348
H 1.066 3.112 0.586 1.114 -0.006 0.630